## Bonds broken and formed (computed, gas phase, 298.15 K, bond dissociation enthalpies in kcal/mol, machine-learned potential, ±0.5 kcal/mol)

C#CCOC(=O)C(O)C1CC1 + hydrogen, [H][H] -> hydroxymethylcyclopropane, OCC1CC1 + C#CCOC=O: ΔH 0.1 kcal/mol
  broken: C-C in C#CCOC(=O)C(O)C1CC1 89.7, H-H in hydrogen, [H][H] 104.1
  formed: C-H in hydroxymethylcyclopropane, OCC1CC1 94.2, C-H in C#CCOC=O 99.5

CC(=O)C1CCOC1=O + hydrogen peroxide, OO -> CC(=O)C1CC(O)OC1=O + water, O: ΔH -73.6 kcal/mol
  broken: C-H in CC(=O)C1CCOC1=O 98.0, O-O in hydrogen peroxide, OO 50.1
  formed: C-O in CC(=O)C1CC(O)OC1=O 103.1, H-O in water, O 118.6

N#Cc1ccc(C(Cl)CO)cc1 + hydrogen, [H][H] -> water, O + CC(Cl)c1ccc(C#N)cc1: ΔH -20.9 kcal/mol
  broken: O-C in N#Cc1ccc(C(Cl)CO)cc1 95.4, H-H in hydrogen, [H][H] 104.1
  formed: O-H in water, O 118.6, C-H in CC(Cl)c1ccc(C#N)cc1 101.8